Isomers, calculated (gas phase, 298.15 K):

C10H16FNO4 (±0.7 kcal/mol):

isomer                                    relative enthalpy (kcal/mol)
NCOC[C@@H](C(=O)O)C1(C(=O)F)CCCC1         0.0
CC(=O)[C@@]1(O[C@H]2CCOO2)CC[C@@H](F)CN1  79.3

C15H20N4O3S (±0.3 kcal/mol):

isomer                                          relative enthalpy (kcal/mol)
CCc1cc(C)cc(/C(=N/O)[C@@H](Oc2cn[nH]c2)SC)c1NO  1.3
CCc1cc(C)cc(/C(=N\O)[C@@H](Oc2cn[nH]c2)SC)c1NO  0.0

C5H12N6 (±0.5 kcal/mol):

isomer                   relative enthalpy (kcal/mol)
CNCCNNc1ncn[nH]1         10.1
NN[C@@H](N)NCc1c[nH]cn1  0.0
CC(C)(C)n1nnc(NN)n1      14.5